Reaction enthalpies from bond strengths (calculated, isolated molecules, 298.15 K, bond dissociation enthalpies in kcal/mol, from a machine-learned potential, ±0.5 kcal/mol)

COCOCO + CCl -> CCOCOCO + Cl: ΔH -9.0 kcal/mol
  broken: C-H in COCOCO 98.0, C-Cl in CCl 83.6
  formed: C-C in CCOCOCO 87.6, H-Cl in Cl 103.0

COCOCOC + OO -> COCOCO + COO: ΔH -3.5 kcal/mol
  broken: C-O in COCOCOC 89.0, O-O in OO 50.1
  formed: C-O in COCOCO 98.5, O-O in COO 44.1